**Computed bond dissociation enthalpy by substituent (gas phase, 298.15 K, from a machine-learned potential, ±2 kJ/mol)**

| substituent | molecule | product | bond dissociation enthalpy (kJ/mol) |
| --- | --- | --- | --- |
| hydroxy | CSC=C=CO | CS[C]=C=CO + [H] | 362.8 |
| benzyl | CSC=C=CCc1ccccc1 | CS[C]=C=CCc1ccccc1 + [H] | 365.5 |
| H | C=C=CSC | C=C=[C]SC + [H] | 367.5 |
| chloromethyl | CSC=C=CCCl | CS[C]=C=CCCl + [H] | 368.7 |
| ethyl | CCC=C=CSC | CCC=C=[C]SC + [H] | 372.2 |

| substituent | molecule | product | bond dissociation enthalpy (kJ/mol) |
| --- | --- | --- | --- |
| cyclopropyl | O=C(OCCl)c1cccc(C2CC2)c1 | O=[C]OCCl + [c]1cccc(C2CC2)c1 | 450.6 |
| acetoxy | CC(=O)Oc1cccc(C(=O)OCCl)c1 | CC(=O)Oc1c[c]ccc1 + O=[C]OCCl | 453.7 |
| acetamido | CC(=O)Nc1cccc(C(=O)OCCl)c1 | CC(=O)Nc1c[c]ccc1 + O=[C]OCCl | 453.9 |
| ethyl | CCc1cccc(C(=O)OCCl)c1 | CCc1c[c]ccc1 + O=[C]OCCl | 454.5 |
| dimethylamino | CN(C)c1cccc(C(=O)OCCl)c1 | CN(C)c1c[c]ccc1 + O=[C]OCCl | 455.8 |

| substituent | molecule | product | bond dissociation enthalpy (kJ/mol) |
| --- | --- | --- | --- |
| chloro | C#Cc1cc(Cl)[nH]n1 | C#CC1=N[N]C(Cl)=C1 + [H] | 420.5 |
| bromo | C#Cc1cc(Br)[nH]n1 | C#CC1=N[N]C(Br)=C1 + [H] | 422.8 |
| hydroxymethyl | C#Cc1cc(CO)[nH]n1 | C#CC1=N[N]C(CO)=C1 + [H] | 430.6 |
| carbamoyl | C#Cc1cc(C(N)=O)[nH]n1 | C#CC1=N[N]C(C(N)=O)=C1 + [H] | 432.8 |
| formyl | C#Cc1cc(C=O)[nH]n1 | C#CC1=N[N]C(C=O)=C1 + [H] | 444.9 |